**Conformers (computed, isolated molecules, atoms numbered as in the SMILES, hydrogens last, ±0.1 kcal/mol)**

C[Si](C)(C)[C@@H]1C=C1CO

{"conformer": "1", "shape": "C1-Si2-C5-C6 153°; C6-C7-C8-O9 -139°; C7-C8-O9-H23 -54°", "relative_energy_kcal_per_mol": 0.00}
{"conformer": "2", "shape": "C1-Si2-C5-C6 149°; C6-C7-C8-O9 3°; C7-C8-O9-H23 -50°", "relative_energy_kcal_per_mol": 0.01}
{"conformer": "3", "shape": "C1-Si2-C5-C6 28°; C6-C7-C8-O9 130°; C7-C8-O9-H23 -56°", "relative_energy_kcal_per_mol": 0.89}
{"conformer": "4", "shape": "C1-Si2-C5-C6 28°; C6-C7-C8-O9 -2°; C7-C8-O9-H23 178°", "relative_energy_kcal_per_mol": 1.26}
{"conformer": "5", "shape": "C1-Si2-C5-C6 26°; C6-C7-C8-O9 138°; C7-C8-O9-H23 178°", "relative_energy_kcal_per_mol": 2.03}

NC[C@@H](F)S(=O)(=O)c1nnns1

{"conformer": "1", "shape": "H13-N1-C2-C3 57°; N1-C2-C3-F4 -49°; C2-C3-S5-O6 -67°; C3-S5-C8-N9 -50°", "relative_energy_kcal_per_mol": 0.00}
{"conformer": "2", "shape": "H13-N1-C2-C3 -57°; N1-C2-C3-F4 62°; C2-C3-S5-O6 -66°; C3-S5-C8-N9 -50°", "relative_energy_kcal_per_mol": 0.19}
{"conformer": "3", "shape": "H13-N1-C2-C3 168°; N1-C2-C3-F4 66°; C2-C3-S5-O6 177°; C3-S5-C8-N9 67°", "relative_energy_kcal_per_mol": 0.71}
{"conformer": "4", "shape": "H13-N1-C2-C3 63°; N1-C2-C3-F4 62°; C2-C3-S5-O6 45°; C3-S5-C8-N9 68°", "relative_energy_kcal_per_mol": 1.07}
{"conformer": "5", "shape": "H13-N1-C2-C3 67°; N1-C2-C3-F4 -59°; C2-C3-S5-O6 47°; C3-S5-C8-N9 -62°", "relative_energy_kcal_per_mol": 1.42}

CC(=O)CC#CCNC(C)=O

{"conformer": "1", "shape": "C1-C2-C4-C5 -179°; C6-C7-N8-C9 172°; C7-N8-C9-C10 -177°", "relative_energy_kcal_per_mol": 0.00}
{"conformer": "2", "shape": "C1-C2-C4-C5 47°; C6-C7-N8-C9 -171°; C7-N8-C9-C10 -178°", "relative_energy_kcal_per_mol": 0.06}
{"conformer": "3", "shape": "C1-C2-C4-C5 42°; C6-C7-N8-C9 -173°; C7-N8-C9-C10 -179°", "relative_energy_kcal_per_mol": 0.09}
{"conformer": "4", "shape": "C1-C2-C4-C5 37°; C6-C7-N8-C9 98°; C7-N8-C9-C10 -173°", "relative_energy_kcal_per_mol": 0.13}
{"conformer": "5", "shape": "C1-C2-C4-C5 -38°; C6-C7-N8-C9 179°; C7-N8-C9-C10 179°", "relative_energy_kcal_per_mol": 0.14}

O=C(CS)OCC(F)F

{"conformer": "1", "shape": "O1-C2-C3-S4 -101°; C2-C3-S4-H12 -65°; O1-C2-O5-C6 3°; C2-O5-C6-C7 79°; O5-C6-C7-F8 179°", "relative_energy_kcal_per_mol": 0.00}
{"conformer": "2", "shape": "O1-C2-C3-S4 105°; C2-C3-S4-H12 69°; O1-C2-O5-C6 -4°; C2-O5-C6-C7 80°; O5-C6-C7-F8 178°", "relative_energy_kcal_per_mol": 0.28}
{"conformer": "3", "shape": "O1-C2-C3-S4 113°; C2-C3-S4-H12 70°; O1-C2-O5-C6 -1°; C2-O5-C6-C7 -173°; O5-C6-C7-F8 -66°", "relative_energy_kcal_per_mol": 0.81}
{"conformer": "4", "shape": "O1-C2-C3-S4 30°; C2-C3-S4-H12 -44°; O1-C2-O5-C6 2°; C2-O5-C6-C7 175°; O5-C6-C7-F8 175°", "relative_energy_kcal_per_mol": 0.83}
{"conformer": "5", "shape": "O1-C2-C3-S4 29°; C2-C3-S4-H12 -42°; O1-C2-O5-C6 2°; C2-O5-C6-C7 174°; O5-C6-C7-F8 -59°", "relative_energy_kcal_per_mol": 1.72}

C[C@@H](O)Cc1ccncc1

{"conformer": "1", "shape": "C1-C2-O3-H15 -179°; C1-C2-C4-C5 -180°; C2-C4-C5-C6 95°", "relative_energy_kcal_per_mol": 0.00}
{"conformer": "2", "shape": "C1-C2-O3-H15 56°; C1-C2-C4-C5 -62°; C2-C4-C5-C6 94°", "relative_energy_kcal_per_mol": 0.77}
{"conformer": "3", "shape": "C1-C2-O3-H15 -52°; C1-C2-C4-C5 66°; C2-C4-C5-C6 75°", "relative_energy_kcal_per_mol": 1.07}
{"conformer": "4", "shape": "C1-C2-O3-H15 -62°; C1-C2-C4-C5 173°; C2-C4-C5-C6 82°", "relative_energy_kcal_per_mol": 1.23}
{"conformer": "5", "shape": "C1-C2-O3-H15 -168°; C1-C2-C4-C5 -51°; C2-C4-C5-C6 104°", "relative_energy_kcal_per_mol": 2.03}